Bond lengths and angles of C[C@H](CNc1ccc[nH]1)[C@H]1CC[C@H](C(F)(F)F)C1 (computed, isolated molecules, atoms numbered as in the SMILES, hydrogens last)

bond: length (Å)
C1-C2: 1.525
C2-C3: 1.527
C3-N4: 1.457
N4-C5: 1.402
C5:C6: 1.374
C6:C7: 1.429
C7:C8: 1.368
C8:N9: 1.378
C2-C10: 1.527
C10-C11: 1.529
C11-C12: 1.527
C12-C13: 1.544
C13-C14: 1.504
C14-F15: 1.340
C14-F16: 1.343
C14-F17: 1.340
C13-C18: 1.544
N9:C5: 1.368
C18-C10: 1.534

angle: value (degrees)
C1-C2-C3: 111.1
C1-C2-C10: 111.6
C3-C2-C10: 112.3
C2-C3-N4: 111.7
C3-N4-C5: 114.5
N4-C5-C6: 132.5
N4-C5-N9: 119.4
C6-C5-N9: 108.1
C5-C6-C7: 106.9
C6-C7-C8: 107.7
C7-C8-N9: 107.6
C8-N9-C5: 109.7
C2-C10-C11: 115.2
C2-C10-C18: 113.7